## Electron affinities of radicals (computed, gas phase, 298.15 K, machine-learned potential, ±0.02 eV)

radical	anion	electron affinity (eV)
CCc1cccc(C[NH])n1	CCc1cccc(C[NH-])n1	0.999
[C]#CCOC(=N)Cc1ccco1	[C-]#CCOC(=N)Cc1ccco1	3.414